**Isomers of C11H10O2, computed (isolated molecules, 298.15 K, machine-learned potential, ±0.02 eV)**

isomer: enthalpy above the lowest of these (eV)
- OCc1cocc1-c1ccccc1: 0.000
- CC(=O)CC(=C=O)c1ccccc1: 0.017
- CC#Cc1ccc(C(=O)OC)cc1: 0.388
- O=CC(C=O)/C=C/c1ccccc1: 0.432
- CC#CCC(=O)Oc1ccccc1: 0.721
- C#Cc1cccc(C(=O)CCO)c1: 0.951
- C#CCC(=O)COc1ccccc1: 1.591
- C#Cc1cccc(C(=O)COC)c1: 1.593